Conformers, calculated (isolated molecules, atoms numbered as in the SMILES, hydrogens last, from a machine-learned potential, ±0.1 kcal/mol)

COc1cc(NO)c(C(C)=O)c(C(C)=O)c1Sc1ccccc1O:

conformer	shape	relative energy (kcal/mol)
1	C1-O2-C3-C4 5°; C4-C5-N6-O7 19°; C5-N6-O7-H30 -122°; C5-C8-C9-C10 -153°; C8-C12-C13-C14 85°; hydrogen bond N6-H···O11 1.90 Å	0.00
2	C1-O2-C3-C4 -5°; C4-C5-N6-O7 -29°; C5-N6-O7-H30 124°; C5-C8-C9-C10 -160°; C8-C12-C13-C14 -114°; hydrogen bond N6-H···O11 1.81 Å	0.41
3	C1-O2-C3-C4 -3°; C4-C5-N6-O7 -20°; C5-N6-O7-H30 123°; C5-C8-C9-C10 157°; C8-C12-C13-C14 107°; hydrogen bond N6-H···O11 1.88 Å	0.99
4	C1-O2-C3-C4 -6°; C4-C5-N6-O7 19°; C5-N6-O7-H30 -123°; C5-C8-C9-C10 -133°; C8-C12-C13-C14 67°; hydrogen bond N6-H···O11 2.03 Å	1.58
5	C1-O2-C3-C4 -3°; C4-C5-N6-O7 19°; C5-N6-O7-H30 -123°; C5-C8-C9-C10 -149°; C8-C12-C13-C14 -112°; hydrogen bond N6-H···O11 1.91 Å	3.28

C#CCCC(=O)/C=C\P(C)C:

conformer	shape	relative energy (kcal/mol)
1	C2-C3-C4-C5 -180°; C3-C4-C5-O6 0°; C4-C5-C7-C8 170°; C7-C8-P9-C10 175°	0.00
2	C2-C3-C4-C5 -58°; C3-C4-C5-O6 119°; C4-C5-C7-C8 174°; C7-C8-P9-C10 -63°	1.95
3	C2-C3-C4-C5 -179°; C3-C4-C5-O6 0°; C4-C5-C7-C8 7°; C7-C8-P9-C10 165°	2.93

CC(=O)CCC(O)(O)OC(C)=O:

conformer	shape	relative energy (kcal/mol)
1	C1-C2-C4-C5 167°; C2-C4-C5-C6 85°; C4-C5-C6-O7 66°; C5-C6-O7-H20 179°; C5-C6-O8-H21 -17°; hydrogen bond O7-H···O12 1.97 Å; hydrogen bond O8-H···O3 1.87 Å	0.00
2	C1-C2-C4-C5 -162°; C2-C4-C5-C6 83°; C4-C5-C6-O7 174°; C5-C6-O7-H20 69°; C5-C6-O8-H21 165°; hydrogen bond O7-H···O12 1.86 Å	0.01
3	C1-C2-C4-C5 -180°; C2-C4-C5-C6 -180°; C4-C5-C6-O7 -62°; C5-C6-O7-H20 -179°; C5-C6-O8-H21 -180°; hydrogen bond O7-H···O12 2.09 Å; hydrogen bond O8-H···O12 2.11 Å	0.61
4	C1-C2-C4-C5 -175°; C2-C4-C5-C6 -180°; C4-C5-C6-O7 -179°; C5-C6-O7-H20 179°; C5-C6-O8-H21 -180°; hydrogen bond O7-H···O12 2.13 Å; hydrogen bond O8-H···O12 2.09 Å	1.10
5	C1-C2-C4-C5 -180°; C2-C4-C5-C6 -178°; C4-C5-C6-O7 59°; C5-C6-O7-H20 67°; C5-C6-O8-H21 167°; hydrogen bond O7-H···O12 1.89 Å	1.53

CCOc1nn[nH]c1S(=O)(=O)Nc1nc(OC)cs1:

conformer	shape	relative energy (kcal/mol)
1	C1-C2-O3-C4 -74°; C2-O3-C4-N5 -15°; N7-C8-S9-O10 -123°; C8-S9-N12-C13 -54°; S9-N12-C13-N14 145°	0.00
2	C1-C2-O3-C4 173°; C2-O3-C4-N5 8°; N7-C8-S9-O10 -12°; C8-S9-N12-C13 52°; S9-N12-C13-N14 -135°	0.05
3	C1-C2-O3-C4 80°; C2-O3-C4-N5 0°; N7-C8-S9-O10 5°; C8-S9-N12-C13 -59°; S9-N12-C13-N14 115°	0.24
4	C1-C2-O3-C4 79°; C2-O3-C4-N5 4°; N7-C8-S9-O10 -132°; C8-S9-N12-C13 -54°; S9-N12-C13-N14 138°	0.46

CO[C@](O)(CCCl)Oc1ccccc1:

conformer	shape	relative energy (kcal/mol)
1	C1-O2-C3-O4 -59°; O2-C3-O4-H18 126°; O2-C3-C5-C6 60°; C3-C5-C6-Cl7 176°; O2-C3-O8-C9 68°	0.00
2	C1-O2-C3-O4 -175°; O2-C3-O4-H18 43°; O2-C3-C5-C6 171°; C3-C5-C6-Cl7 178°; O2-C3-O8-C9 -75°	0.25
3	C1-O2-C3-O4 61°; O2-C3-O4-H18 57°; O2-C3-C5-C6 -56°; C3-C5-C6-Cl7 177°; O2-C3-O8-C9 -66°	0.67
4	C1-O2-C3-O4 -171°; O2-C3-O4-H18 39°; O2-C3-C5-C6 56°; C3-C5-C6-Cl7 -84°; O2-C3-O8-C9 -73°	1.04

OCC[C@H]1CCSCN1:

conformer	shape	relative energy (kcal/mol)
1	H10-O1-C2-C3 -47°; O1-C2-C3-C4 69°; C2-C3-C4-C5 171°; C3 on C4 equatorial; hydrogen bond O1-H···N9 2.01 Å	0.00
2	H10-O1-C2-C3 46°; O1-C2-C3-C4 -63°; C2-C3-C4-C5 -58°; C3 on C4 equatorial; hydrogen bond O1-H···N9 2.02 Å	3.05
3	H10-O1-C2-C3 175°; O1-C2-C3-C4 54°; C2-C3-C4-C5 57°; C3 on C4 equatorial	3.28
4	H10-O1-C2-C3 63°; O1-C2-C3-C4 179°; C2-C3-C4-C5 172°; C3 on C4 equatorial	3.50
5	H10-O1-C2-C3 -72°; O1-C2-C3-C4 60°; C2-C3-C4-C5 60°; C3 on C4 equatorial	4.33